Isomers (calculated, gas phase, 298.15 K, from a machine-learned potential, ±0.3 kcal/mol)

C4H10O4

| isomer | relative enthalpy (kcal/mol) |
| --- | --- |
| OCC[C@H](O)C(O)O | 0.0 |
| CO[C@H](O)[C@H](O)CO | 9.5 |
| COCC(O)(O)OC | 13.0 |
| COC(O)(CO)OC | 14.0 |
| OCCOCOCO | 20.7 |
| COOC[C@H](O)CO | 73.5 |

C10H8ClN

| isomer | relative enthalpy (kcal/mol) |
| --- | --- |
| N#Cc1ccc(/C=C/CCl)cc1 | 0.0 |
| N#Cc1ccc(/C=C\CCl)cc1 | 1.4 |